## Tautomeric equilibria (calculated, isolated molecules, 298.15 K, machine-learned potential, ±0.02 eV)

| tautomer A | tautomer B | ΔH (A to B) (eV) | ΔG (A to B) (eV) |
| --- | --- | --- | --- |
| C#CCC(CN)OC(C)=O | C#CCC(CN)OC(=C)O | 1.128 | 1.157 |
| COC(=O)c1cc2c(ncn2C(N)=O)nn1 | COC(=O)c1cc2c(ncn2C(=N)O)nn1 | 0.656 | 0.662 |
| O=C1OC(Cc2ccccc2)CC1CO | OCC1=C(O)OC(Cc2ccccc2)C1 | 1.066 | 1.033 |
| CN(C)c1cccc(C(=O)CF)c1 | CN(C)c1cccc(C(O)=CF)c1 | 0.373 | 0.383 |
| O=C(O)C(S)C(=O)O | O=C(O)C(=S)C(O)O | 1.110 | 1.142 |
| O=C(O)C(S)C(=O)O | O=C(O)C(S)=C(O)O | 0.115 | 0.197 |
| COc1ccc(OC(C)=O)nc1 | C=C(O)Oc1ccc(OC)cn1 | 0.918 | 0.969 |
| COc1ccc(CC(=O)ON=CCO)cc1 | COc1ccc(C=C(O)ON=CCO)cc1 | 0.829 | 0.823 |
| CC1CC(CN)OC1=O | CC1=C(O)OC(CN)C1 | 1.056 | 1.019 |
| CC(=O)CCCCCN | CC(O)=CCCCCN | 0.505 | 0.474 |
| CC(=O)CCCCCN | C=C(O)CCCCCN | 0.481 | 0.545 |
| CS(=O)(=O)COC(=O)C(N)S(C)(=O)=O | CS(=O)(=O)COC(O)C(=N)S(C)(=O)=O | 0.981 | 0.973 |
| CS(=O)(=O)COC(=O)C(N)S(C)(=O)=O | CS(=O)(=O)COC(O)=C(N)S(C)(=O)=O | 0.879 | 0.853 |
| Oc1ccc2cc(Cc3ccccc3)oc2c1 | O=C1C=Cc2cc(Cc3ccccc3)oc2C1 | 0.605 | 0.576 |
| COC(=O)c1cc(C=O)cc(C(N)=O)c1 | COC(=O)c1cc(C=O)cc(C(=N)O)c1 | 0.513 | 0.531 |